# Enthalpies of isomers (computed, isolated molecules, 298.15 K)

## C13H22ClN3O2 (±3 kJ/mol)

isomer: relative enthalpy (kJ/mol)
- CC(C)(C)Cc1n[nH]nc1OC[C@]1(Cl)CCC[C@@H]1O: 39.4
- O=C(N[C@H]1CCCCN1)N[C@]12CC[C@H]1[C@@H](Cl)COC2: 0.0
- C[C@](CCl)(COC1(NO)CCCCC1)c1ccn[nH]1: 149.2

## C16H27N3O3Si (±1.4 kJ/mol)

- C[C@H](c1cc(O)c([Si](C)(C)CN)c(/C=N\O)c1)[C@H]1NCCCO1: 25.0
- C[C@H](c1cc(O)c([Si](C)(C)CN)c(/C=N/O)c1)[C@H]1NCCCO1: 4.4
- C[C@H](c1cc(O)c([Si](C)(C)CN)c(/C=N\O)c1)[C@@H]1NCCCO1: 0.0
- C[C@H](c1cc(O)c([Si](C)(C)CN)c(/C=N/O)c1)[C@@H]1NCCCO1: 17.8